**Electron affinities of radicals, computed (isolated molecules, 298.15 K, ±2 kJ/mol)**

radical: anion | electron affinity (kJ/mol)
CCC1(COC)C[N]C1: CCC1(COC)C[N-]C1 | 64.8
CCC1(CF)OCC([N]C(=O)c2cnsn2)CC(Br)S1: CCC1(CF)OCC([N-]C(=O)c2cnsn2)CC(Br)S1 | 364.0